Computed reaction thermochemistry (isolated molecules, 298.15 K, ±0.03 eV)

reaction: type, heat of reaction (eV)
- O=CCS(=O)(=O)NCCl + C#N → N#CC(O)CS(=O)(=O)NCCl: addition of hydrogen cyanide to the carbonyl group, -0.704
- O=CCS(=O)(=O)NCCl + OO → O=C(O)CS(=O)(=O)NCCl + O: oxidation of the C(=O)-H group with hydrogen peroxide, -3.835
- O=CCS(=O)(=O)NCCl + CN → CN=CCS(=O)(=O)NCCl + O: imine formation with methylamine, -0.159
- O=CCS(=O)(=O)NCCl + NO → O=S(=O)(CC=NO)NCCl + O: oxime formation, -0.535